**Reaction enthalpies from bond strengths (computed, isolated molecules, 298.15 K, bond dissociation enthalpies in kcal/mol, machine-learned potential, ±0.5 kcal/mol)**

CCc1nc(Br)co1 + hydrogen peroxide (OO) → Oc1nc(Br)co1 + ethanol (CCO): ΔH -52.7 kcal/mol
  broken: C-C in CCc1nc(Br)co1 113.6, O-O in hydrogen peroxide (OO) 50.1
  formed: C-O in Oc1nc(Br)co1 122.5, C-O in ethanol (CCO) 93.9